Bonds broken and formed (calculated, isolated molecules, 298.15 K, bond dissociation enthalpies in kJ/mol, from a machine-learned potential, ±2 kJ/mol)

CC(=O)NC(C)CF + OO → CC(=O)NC(CO)CF + O: ΔH -262.2 kJ/mol
  broken: C-H in CC(=O)NC(C)CF 429.4, O-O in OO 209.5
  formed: C-O in CC(=O)NC(CO)CF 404.7, H-O in O 496.4

CC(=O)NC(C)CN(C)C + CCl → C + CC(=O)NC(C)CN(C)CCl: ΔH -39.4 kJ/mol
  broken: H-C in CC(=O)NC(C)CN(C)C 397.3, C-Cl in CCl 349.7
  formed: H-C in C 438.0, C-Cl in CC(=O)NC(C)CN(C)CCl 348.4